Tautomeric equilibria, calculated (gas phase, 298.15 K, ±1.7 kJ/mol)

tautomer A	tautomer B	ΔH (A to B) (kJ/mol)	ΔG (A to B) (kJ/mol)	B at equilibrium (%)
CCC(=O)N(C)COC	CC=C(O)N(C)COC	101	103	<1